Calculated isomers (isolated molecules, 298.15 K, ±1.1 kJ/mol)

C8H13Cl

{"isomer": "Cl[C@H]1C[C@H]2CCC[C@@H]1C2", "delta_h_relative_to_the_lowest_isomer_listed_kj_per_mol": 3.5}
{"isomer": "Cl[C@H]1C[C@@H]2CCC[C@H]1C2", "delta_h_relative_to_the_lowest_isomer_listed_kj_per_mol": 0.0}

C4H9PS

{"isomer": "C=CC[P@H]CS", "delta_h_relative_to_the_lowest_isomer_listed_kj_per_mol": 61.3}
{"isomer": "C=CC[P@H]SC", "delta_h_relative_to_the_lowest_isomer_listed_kj_per_mol": 27.4}
{"isomer": "C=CCC[P@H]S", "delta_h_relative_to_the_lowest_isomer_listed_kj_per_mol": 17.8}
{"isomer": "C=C(C)C[P@H]S", "delta_h_relative_to_the_lowest_isomer_listed_kj_per_mol": 0.0}

C12H20N2O5S2

{"isomer": "NS(=O)(=O)[C@H]1CC[C@H](NC(=O)[C@]23CCCO[C@H]2CSC3)O1", "delta_h_relative_to_the_lowest_isomer_listed_kj_per_mol": 9.6}
{"isomer": "NS(=O)(=O)[C@H]1CC[C@H](NC(=O)[C@@]23CCCO[C@H]2CSC3)O1", "delta_h_relative_to_the_lowest_isomer_listed_kj_per_mol": 4.1}
{"isomer": "NS(=O)(=O)[C@H]1CC[C@H](NC(=O)[C@]23CCCO[C@@H]2CSC3)O1", "delta_h_relative_to_the_lowest_isomer_listed_kj_per_mol": 0.2}
{"isomer": "NS(=O)(=O)[C@H]1CC[C@H](NC(=O)[C@@]23CCCO[C@@H]2CSC3)O1", "delta_h_relative_to_the_lowest_isomer_listed_kj_per_mol": 0.0}

C6H14N2

{"isomer": "C[C@H]1CCC[C@H](N)N1", "delta_h_relative_to_the_lowest_isomer_listed_kj_per_mol": 7.7}
{"isomer": "C[C@H]1CCC[C@@H](N)N1", "delta_h_relative_to_the_lowest_isomer_listed_kj_per_mol": 0.0}

C11H8F2N4

{"isomer": "C#Cc1nc(/C=N\\c2c[nH]cc2C(F)F)c[nH]1", "delta_h_relative_to_the_lowest_isomer_listed_kj_per_mol": 12.8}
{"isomer": "C#Cc1nc(/C=N/c2c[nH]cc2C(F)F)c[nH]1", "delta_h_relative_to_the_lowest_isomer_listed_kj_per_mol": 0.0}

C13H15ClO

{"isomer": "COC[C@H]1C[C@H]1/C=C\\c1ccc(Cl)cc1", "delta_h_relative_to_the_lowest_isomer_listed_kj_per_mol": 5.2}
{"isomer": "COC[C@H]1C[C@H]1/C=C/c1ccc(Cl)cc1", "delta_h_relative_to_the_lowest_isomer_listed_kj_per_mol": 4.0}
{"isomer": "COC[C@H]1C[C@@H]1/C=C/c1ccc(Cl)cc1", "delta_h_relative_to_the_lowest_isomer_listed_kj_per_mol": 3.2}
{"isomer": "COC[C@H]1C[C@@H]1/C=C\\c1ccc(Cl)cc1", "delta_h_relative_to_the_lowest_isomer_listed_kj_per_mol": 0.0}

C13H21N3

{"isomer": "CN(c1cccnc1)[C@@H]1C[C@@](C)(N(C)C)C1", "delta_h_relative_to_the_lowest_isomer_listed_kj_per_mol": 3.3}
{"isomer": "CN(c1cccnc1)[C@@H]1C[C@](C)(N(C)C)C1", "delta_h_relative_to_the_lowest_isomer_listed_kj_per_mol": 0.0}

C7H15N3OS

{"isomer": "NN[C@H]1NCS[C@@H]2COCC[C@@H]12", "delta_h_relative_to_the_lowest_isomer_listed_kj_per_mol": 33.1}
{"isomer": "NN[C@H]1NCS[C@@H]2COCC[C@H]12", "delta_h_relative_to_the_lowest_isomer_listed_kj_per_mol": 22.4}
{"isomer": "NN[C@H]1NCS[C@H]2COCC[C@@H]12", "delta_h_relative_to_the_lowest_isomer_listed_kj_per_mol": 20.1}
{"isomer": "NN[C@H]1NCS[C@H]2COCC[C@H]12", "delta_h_relative_to_the_lowest_isomer_listed_kj_per_mol": 0.0}